**Computed isomers of C12H12F2O2 (gas phase, 298.15 K, ±0.7 kcal/mol)**

isomer,ΔH relative to the lowest isomer listed (kcal/mol)
Cc1ccc(/C(O)=C/C(=O)CC(F)F)cc1,0.0
O=C(/C=C/[C@H](O)C(F)F)Cc1ccccc1,21.0
C=CO[C@H](/C=C/C(F)F)Oc1ccccc1,48.2